Computed bond lengths and angles (gas phase, atoms numbered as in the SMILES, hydrogens last)

NCc1cccc2ccc(Br)cc12

{"bond": "N1-C2", "length_angstrom": 1.465}
{"bond": "C2-C3", "length_angstrom": 1.505}
{"bond": "C3:C4", "length_angstrom": 1.374}
{"bond": "C4:C5", "length_angstrom": 1.412}
{"bond": "C5:C6", "length_angstrom": 1.368}
{"bond": "C6:C7", "length_angstrom": 1.417}
{"bond": "C7:C8", "length_angstrom": 1.417}
{"bond": "C8:C9", "length_angstrom": 1.369}
{"bond": "C9:C10", "length_angstrom": 1.409}
{"bond": "C10-Br11", "length_angstrom": 1.890}
{"bond": "C10:C12", "length_angstrom": 1.368}
{"bond": "C12:C13", "length_angstrom": 1.419}
{"bond": "C13:C3", "length_angstrom": 1.428}
{"bond": "C13:C7", "length_angstrom": 1.419}
{"bond": "N1-H14", "length_angstrom": 1.012}
{"bond": "N1-H15", "length_angstrom": 1.012}
{"bond": "C2-H16", "length_angstrom": 1.095}
{"bond": "C2-H17", "length_angstrom": 1.092}
{"bond": "C4-H18", "length_angstrom": 1.083}
{"bond": "C5-H19", "length_angstrom": 1.081}
{"bond": "C6-H20", "length_angstrom": 1.082}
{"bond": "C8-H21", "length_angstrom": 1.082}
{"bond": "C9-H22", "length_angstrom": 1.080}
{"bond": "C12-H23", "length_angstrom": 1.079}

{"angle": "N1-C2-C3", "value_degrees": 110.8}
{"angle": "C2-C3-C4", "value_degrees": 119.8}
{"angle": "C2-C3-C13", "value_degrees": 121.1}
{"angle": "C4-C3-C13", "value_degrees": 119.1}
{"angle": "C3-C4-C5", "value_degrees": 121.7}
{"angle": "C4-C5-C6", "value_degrees": 120.0}
{"angle": "C5-C6-C7", "value_degrees": 120.4}
{"angle": "C6-C7-C8", "value_degrees": 121.1}
{"angle": "C6-C7-C13", "value_degrees": 119.6}
{"angle": "C8-C7-C13", "value_degrees": 119.3}
{"angle": "C7-C8-C9", "value_degrees": 121.1}
{"angle": "C8-C9-C10", "value_degrees": 118.8}
{"angle": "C9-C10-Br11", "value_degrees": 118.2}
{"angle": "C9-C10-C12", "value_degrees": 122.2}

NCc1cccc2ccc(F)cc12

{"bond": "N1-C2", "length_angstrom": 1.465}
{"bond": "C2-C3", "length_angstrom": 1.504}
{"bond": "C3:C4", "length_angstrom": 1.374}
{"bond": "C4:C5", "length_angstrom": 1.412}
{"bond": "C5:C6", "length_angstrom": 1.368}
{"bond": "C6:C7", "length_angstrom": 1.417}
{"bond": "C7:C8", "length_angstrom": 1.417}
{"bond": "C8:C9", "length_angstrom": 1.370}
{"bond": "C9:C10", "length_angstrom": 1.404}
{"bond": "C10-F11", "length_angstrom": 1.345}
{"bond": "C10:C12", "length_angstrom": 1.363}
{"bond": "C12:C13", "length_angstrom": 1.418}
{"bond": "C13:C3", "length_angstrom": 1.428}
{"bond": "C13:C7", "length_angstrom": 1.420}
{"bond": "N1-H14", "length_angstrom": 1.012}
{"bond": "N1-H15", "length_angstrom": 1.012}
{"bond": "C2-H16", "length_angstrom": 1.095}
{"bond": "C2-H17", "length_angstrom": 1.092}
{"bond": "C4-H18", "length_angstrom": 1.083}
{"bond": "C5-H19", "length_angstrom": 1.081}
{"bond": "C6-H20", "length_angstrom": 1.082}
{"bond": "C8-H21", "length_angstrom": 1.082}
{"bond": "C9-H22", "length_angstrom": 1.080}
{"bond": "C12-H23", "length_angstrom": 1.079}

{"angle": "N1-C2-C3", "value_degrees": 110.9}
{"angle": "C2-C3-C4", "value_degrees": 119.7}
{"angle": "C2-C3-C13", "value_degrees": 121.0}
{"angle": "C4-C3-C13", "value_degrees": 119.2}
{"angle": "C3-C4-C5", "value_degrees": 121.7}
{"angle": "C4-C5-C6", "value_degrees": 119.9}
{"angle": "C5-C6-C7", "value_degrees": 120.5}
{"angle": "C6-C7-C8", "value_degrees": 121.0}
{"angle": "C6-C7-C13", "value_degrees": 119.7}
{"angle": "C8-C7-C13", "value_degrees": 119.4}
{"angle": "C7-C8-C9", "value_degrees": 121.1}
{"angle": "C8-C9-C10", "value_degrees": 118.4}
{"angle": "C9-C10-F11", "value_degrees": 117.4}
{"angle": "C9-C10-C12", "value_degrees": 123.2}

NCc1cccc2ccc(S)cc12

{"bond": "N1-C2", "length_angstrom": 1.466}
{"bond": "C2-C3", "length_angstrom": 1.504}
{"bond": "C3:C4", "length_angstrom": 1.374}
{"bond": "C4:C5", "length_angstrom": 1.412}
{"bond": "C5:C6", "length_angstrom": 1.369}
{"bond": "C6:C7", "length_angstrom": 1.416}
{"bond": "C7:C8", "length_angstrom": 1.417}
{"bond": "C8:C9", "length_angstrom": 1.367}
{"bond": "C9:C10", "length_angstrom": 1.416}
{"bond": "C10-S11", "length_angstrom": 1.763}
{"bond": "C10:C12", "length_angstrom": 1.374}
{"bond": "C12:C13", "length_angstrom": 1.417}
{"bond": "C13:C3", "length_angstrom": 1.428}
{"bond": "C13:C7", "length_angstrom": 1.419}
{"bond": "N1-H14", "length_angstrom": 1.011}
{"bond": "N1-H15", "length_angstrom": 1.012}
{"bond": "C2-H16", "length_angstrom": 1.095}
{"bond": "C2-H17", "length_angstrom": 1.092}
{"bond": "C4-H18", "length_angstrom": 1.083}
{"bond": "C5-H19", "length_angstrom": 1.081}
{"bond": "C6-H20", "length_angstrom": 1.082}
{"bond": "C8-H21", "length_angstrom": 1.082}
{"bond": "C9-H22", "length_angstrom": 1.082}
{"bond": "S11-H23", "length_angstrom": 1.336}
{"bond": "C12-H24", "length_angstrom": 1.080}

{"angle": "N1-C2-C3", "value_degrees": 111.1}
{"angle": "C2-C3-C4", "value_degrees": 119.6}
{"angle": "C2-C3-C13", "value_degrees": 121.2}
{"angle": "C4-C3-C13", "value_degrees": 119.2}
{"angle": "C3-C4-C5", "value_degrees": 121.7}
{"angle": "C4-C5-C6", "value_degrees": 119.8}
{"angle": "C5-C6-C7", "value_degrees": 120.4}
{"angle": "C6-C7-C8", "value_degrees": 121.3}
{"angle": "C6-C7-C13", "value_degrees": 119.8}
{"angle": "C8-C7-C13", "value_degrees": 118.9}
{"angle": "C7-C8-C9", "value_degrees": 121.1}
{"angle": "C8-C9-C10", "value_degrees": 120.0}
{"angle": "C9-C10-S11", "value_degrees": 116.5}
{"angle": "C9-C10-C12", "value_degrees": 120.3}

Nc1ccc2cccc(Br)c2c1

{"bond": "N1-C2", "length_angstrom": 1.393}
{"bond": "C2:C3", "length_angstrom": 1.418}
{"bond": "C3:C4", "length_angstrom": 1.366}
{"bond": "C4:C5", "length_angstrom": 1.417}
{"bond": "C5:C6", "length_angstrom": 1.413}
{"bond": "C6:C7", "length_angstrom": 1.370}
{"bond": "C7:C8", "length_angstrom": 1.410}
{"bond": "C8:C9", "length_angstrom": 1.370}
{"bond": "C9-Br10", "length_angstrom": 1.894}
{"bond": "C9:C11", "length_angstrom": 1.421}
{"bond": "C11:C12", "length_angstrom": 1.413}
{"bond": "C12:C2", "length_angstrom": 1.376}
{"bond": "C11:C5", "length_angstrom": 1.423}
{"bond": "N1-H13", "length_angstrom": 1.006}
{"bond": "N1-H14", "length_angstrom": 1.006}
{"bond": "C3-H15", "length_angstrom": 1.082}
{"bond": "C4-H16", "length_angstrom": 1.082}
{"bond": "C6-H17", "length_angstrom": 1.082}
{"bond": "C7-H18", "length_angstrom": 1.080}
{"bond": "C8-H19", "length_angstrom": 1.080}
{"bond": "C12-H20", "length_angstrom": 1.081}

{"angle": "N1-C2-C3", "value_degrees": 118.9}
{"angle": "N1-C2-C12", "value_degrees": 121.5}
{"angle": "C3-C2-C12", "value_degrees": 119.6}
{"angle": "C2-C3-C4", "value_degrees": 120.5}
{"angle": "C3-C4-C5", "value_degrees": 121.3}
{"angle": "C4-C5-C6", "value_degrees": 121.4}
{"angle": "C4-C5-C11", "value_degrees": 118.2}
{"angle": "C6-C5-C11", "value_degrees": 120.4}
{"angle": "C5-C6-C7", "value_degrees": 120.7}
{"angle": "C6-C7-C8", "value_degrees": 120.0}
{"angle": "C7-C8-C9", "value_degrees": 119.9}
{"angle": "C8-C9-Br10", "value_degrees": 117.9}
{"angle": "C8-C9-C11", "value_degrees": 122.2}
{"angle": "Br10-C9-C11", "value_degrees": 119.9}

Nc1ccc2cccc(CO)c2c1

{"bond": "N1-C2", "length_angstrom": 1.395}
{"bond": "C2:C3", "length_angstrom": 1.417}
{"bond": "C3:C4", "length_angstrom": 1.367}
{"bond": "C4:C5", "length_angstrom": 1.417}
{"bond": "C5:C6", "length_angstrom": 1.415}
{"bond": "C6:C7", "length_angstrom": 1.370}
{"bond": "C7:C8", "length_angstrom": 1.412}
{"bond": "C8:C9", "length_angstrom": 1.375}
{"bond": "C9-C10", "length_angstrom": 1.502}
{"bond": "C10-O11", "length_angstrom": 1.425}
{"bond": "C9:C12", "length_angstrom": 1.429}
{"bond": "C12:C13", "length_angstrom": 1.415}
{"bond": "C13:C2", "length_angstrom": 1.377}
{"bond": "C12:C5", "length_angstrom": 1.419}
{"bond": "N1-H14", "length_angstrom": 1.006}
{"bond": "N1-H15", "length_angstrom": 1.006}
{"bond": "C3-H16", "length_angstrom": 1.082}
{"bond": "C4-H17", "length_angstrom": 1.082}
{"bond": "C6-H18", "length_angstrom": 1.082}
{"bond": "C7-H19", "length_angstrom": 1.080}
{"bond": "C8-H20", "length_angstrom": 1.083}
{"bond": "C10-H21", "length_angstrom": 1.093}
{"bond": "C10-H22", "length_angstrom": 1.090}
{"bond": "O11-H23", "length_angstrom": 0.960}
{"bond": "C13-H24", "length_angstrom": 1.081}

{"angle": "N1-C2-C3", "value_degrees": 118.9}
{"angle": "N1-C2-C13", "value_degrees": 121.5}
{"angle": "C3-C2-C13", "value_degrees": 119.6}
{"angle": "C2-C3-C4", "value_degrees": 120.4}
{"angle": "C3-C4-C5", "value_degrees": 121.1}
{"angle": "C4-C5-C6", "value_degrees": 121.4}
{"angle": "C4-C5-C12", "value_degrees": 118.7}
{"angle": "C6-C5-C12", "value_degrees": 119.9}
{"angle": "C5-C6-C7", "value_degrees": 120.6}
{"angle": "C6-C7-C8", "value_degrees": 119.6}
{"angle": "C7-C8-C9", "value_degrees": 121.7}
{"angle": "C8-C9-C10", "value_degrees": 119.7}
{"angle": "C8-C9-C12", "value_degrees": 119.6}
{"angle": "C10-C9-C12", "value_degrees": 120.8}

Nc1ccc2cccc(Cl)c2c1

{"bond": "N1-C2", "length_angstrom": 1.393}
{"bond": "C2:C3", "length_angstrom": 1.418}
{"bond": "C3:C4", "length_angstrom": 1.366}
{"bond": "C4:C5", "length_angstrom": 1.417}
{"bond": "C5:C6", "length_angstrom": 1.413}
{"bond": "C6:C7", "length_angstrom": 1.371}
{"bond": "C7:C8", "length_angstrom": 1.410}
{"bond": "C8:C9", "length_angstrom": 1.370}
{"bond": "C9-Cl10", "length_angstrom": 1.735}
{"bond": "C9:C11", "length_angstrom": 1.421}
{"bond": "C11:C12", "length_angstrom": 1.413}
{"bond": "C12:C2", "length_angstrom": 1.376}
{"bond": "C11:C5", "length_angstrom": 1.421}
{"bond": "N1-H13", "length_angstrom": 1.006}
{"bond": "N1-H14", "length_angstrom": 1.006}
{"bond": "C3-H15", "length_angstrom": 1.082}
{"bond": "C4-H16", "length_angstrom": 1.082}
{"bond": "C6-H17", "length_angstrom": 1.082}
{"bond": "C7-H18", "length_angstrom": 1.080}
{"bond": "C8-H19", "length_angstrom": 1.080}
{"bond": "C12-H20", "length_angstrom": 1.081}

{"angle": "N1-C2-C3", "value_degrees": 118.9}
{"angle": "N1-C2-C12", "value_degrees": 121.5}
{"angle": "C3-C2-C12", "value_degrees": 119.5}
{"angle": "C2-C3-C4", "value_degrees": 120.5}
{"angle": "C3-C4-C5", "value_degrees": 121.3}
{"angle": "C4-C5-C6", "value_degrees": 121.5}
{"angle": "C4-C5-C11", "value_degrees": 118.2}
{"angle": "C6-C5-C11", "value_degrees": 120.3}
{"angle": "C5-C6-C7", "value_degrees": 120.6}
{"angle": "C6-C7-C8", "value_degrees": 120.0}
{"angle": "C7-C8-C9", "value_degrees": 120.0}
{"angle": "C8-C9-Cl10", "value_degrees": 118.5}
{"angle": "C8-C9-C11", "value_degrees": 122.1}
{"angle": "Cl10-C9-C11", "value_degrees": 119.4}